A distorted molecule: calculated positions (Å) and forces (eV/Å, ±0.009); atoms in the order of the SMILES, hydrogens last

N#CC[C@@H]1C=C[C@H](CC#N)C=C1

Energy above the relaxed shape: 4.34 eV

atom x y z Fx Fy Fz
N1 2.39 -0.53 -1.41 5.03 4.43 -0.62
C2 1.57 -1.26 -1.26 -5.20 -4.13 0.00
C3 0.44 -2.20 -1.22 4.15 -0.33 7.31
C4 -0.73 -1.67 -0.39 4.65 7.31 1.06
C5 -1.22 -0.36 -1.15 -1.17 -10.67 -2.98
C6 -1.23 0.77 -0.66 -2.64 7.88 -0.69
C7 -0.69 1.16 0.63 -2.13 0.19 1.03
C8 0.44 2.01 0.44 5.29 0.81 -4.99
C9 1.03 2.48 1.63 0.86 1.46 1.79
N10 1.49 2.94 2.58 -0.05 -0.22 -0.04
C11 -0.30 0.00 1.42 1.25 -2.02 5.27
C12 -0.40 -1.31 1.14 -2.60 5.89 -8.08
H13 0.26 -2.55 -2.13 -1.21 -1.47 -3.86
H14 0.96 -3.08 -0.53 -1.47 1.56 -1.94
H15 -1.29 -2.42 -0.48 -5.65 -5.39 -0.32
H16 -1.72 -0.75 -2.12 0.97 1.58 1.53
H17 -1.78 1.55 -1.35 1.40 -0.99 1.77
H18 -1.35 1.85 1.22 -0.29 -1.04 -0.42
H19 1.41 1.42 -0.16 -2.70 1.27 1.53
H20 0.24 2.85 -0.30 0.09 -0.79 1.16
H21 0.16 0.17 2.57 -1.35 0.08 -3.21
H22 -0.02 -1.95 1.72 2.78 -5.42 4.73